Tautomeric equilibria (computed, gas phase, 298.15 K, machine-learned potential, ±0.018 eV)

tautomer A: tautomer B | ΔH (A to B) (eV) | ΔG (A to B) (eV)
C=C(O)C1C=CCC=C1: CC(=O)C1C=CCC=C1 | -0.482 | -0.507
CC(=O)C1=CCCC=C1: CC(=O)C1C=CCC=C1 | 0.183 | 0.157
CC(O)=C1C=CCC=C1: CC(=O)C1C=CCC=C1 | -0.088 | -0.099
C=C(O)C1=CCCC=C1: CC(=O)C1C=CCC=C1 | -0.342 | -0.390
OC(O)=C1C=CCC=C1: O=C(O)C1C=CCC=C1 | -0.663 | -0.647
[O-][N+](O)=c1cc[nH]cc1: O=[N+]([O-])C1C=CNC=C1 | -0.015 | -0.023
CC(O)=C1C=COC=C1: CC(=O)C1C=COC=C1 | -0.086 | -0.100
C=C(O)C1C=COC=C1: CC(=O)C1C=COC=C1 | -0.471 | -0.492
N=C(O)C1C=COC=C1: NC(=O)C1C=COC=C1 | -0.546 | -0.560
NC(O)=C1C=COC=C1: NC(=O)C1C=COC=C1 | -0.673 | -0.688
OC=C1C=COC=C1: O=CC1C=COC=C1 | 0.039 | 0.024